Tautomers, computed (gas phase, 298.15 K, ±0.4 kcal/mol):

tautomer A: tautomer B, ΔH (A to B) (kcal/mol), ΔG (A to B) (kcal/mol), B at equilibrium (%)
- CCC1CC(Cl)C(=O)O1: CCC1CC(Cl)=C(O)O1, 23.2, 22.7, <1